## Reaction enthalpies from bond strengths (computed, gas phase, 298.15 K, bond dissociation enthalpies in kJ/mol, ±2 kJ/mol)

CN(C)COCCO + Cl (hydrogen chloride) → OCCCl + CN(C)CO: ΔH -5 kJ/mol
  broken: C-O in CN(C)COCCO 363, Cl-H in Cl (hydrogen chloride) 431
  formed: C-Cl in OCCCl 360, O-H in CN(C)CO 439